Vibrations of C=CCNC(=O)COO, C5H9NO3 (calculated, gas phase, harmonic)

Harmonic vibrations (cm^-1): 22, 54, 71, 97, 149, 201, 225, 286, 355, 391, 445, 526, 547, 622, 634, 702, 843, 869, 938, 945, 1012, 1020, 1033, 1084, 1118, 1174, 1268, 1283, 1304, 1317, 1351, 1374, 1384, 1450, 1462, 1496, 1576, 1696, 1751, 3053, 3071, 3114, 3133, 3144, 3163, 3239, 3629, 3786
Zero-point energy: 90.6 kcal/mol
Entropy at 298.15 K (vibrations below 60 cm^-1 counted as 60): 424.2 J/(mol K)
Rotational constants (GHz): 2.404, 0.954, 0.746